# Electron affinities of radicals, computed (gas phase, 298.15 K, machine-learned potential, ±2 kJ/mol)

radical	anion	electron affinity (kJ/mol)
[CH2]C(=O)c1cnnnc1	[CH2-]C(=O)c1cnnnc1	277.7